**Effects of one substituent, computed (isolated molecules, 298.15 K, ±0.6 kcal/mol)**

Addition of methanol to the carbonyl group with CO

substituent: molecule; product; reaction enthalpy (kcal/mol)
- cyano: N#Cc1cccc(C(=O)CCl)c1; COC(O)(CCl)c1cccc(C#N)c1; -12.2
- nitro: O=C(CCl)c1cccc([N+](=O)[O-])c1; COC(O)(CCl)c1cccc([N+](=O)[O-])c1; -12.0
- trifluoromethyl: O=C(CCl)c1cccc(C(F)(F)F)c1; COC(O)(CCl)c1cccc(C(F)(F)F)c1; -12.0
- bromo: O=C(CCl)c1cccc(Br)c1; COC(O)(CCl)c1cccc(Br)c1; -11.9
- chloro: O=C(CCl)c1cccc(Cl)c1; COC(O)(CCl)c1cccc(Cl)c1; -11.9
- fluoro: O=C(CCl)c1cccc(F)c1; COC(O)(CCl)c1cccc(F)c1; -11.8
- ethynyl: C#Cc1cccc(C(=O)CCl)c1; C#Cc1cccc(C(O)(CCl)OC)c1; -11.7
- carboxy: O=C(O)c1cccc(C(=O)CCl)c1; COC(O)(CCl)c1cccc(C(=O)O)c1; -11.7
- methylsulfonyl: CS(=O)(=O)c1cccc(C(=O)CCl)c1; COC(O)(CCl)c1cccc(S(C)(=O)=O)c1; -11.7
- mercapto: O=C(CCl)c1cccc(S)c1; COC(O)(CCl)c1cccc(S)c1; -11.5
- vinyl: C=Cc1cccc(C(=O)CCl)c1; C=Cc1cccc(C(O)(CCl)OC)c1; -11.4
- methoxycarbonyl: COC(=O)c1cccc(C(=O)CCl)c1; COC(=O)c1cccc(C(O)(CCl)OC)c1; -11.4
- hydroxy: O=C(CCl)c1cccc(O)c1; COC(O)(CCl)c1cccc(O)c1; -11.4
- H: O=C(CCl)c1ccccc1; COC(O)(CCl)c1ccccc1; -11.3
- acetoxy: CC(=O)Oc1cccc(C(=O)CCl)c1; COC(O)(CCl)c1cccc(OC(C)=O)c1; -11.3
- methylthio: CSc1cccc(C(=O)CCl)c1; COC(O)(CCl)c1cccc(SC)c1; -11.3
- ethyl: CCc1cccc(C(=O)CCl)c1; CCc1cccc(C(O)(CCl)OC)c1; -11.3
- isopropyl: CC(C)c1cccc(C(=O)CCl)c1; COC(O)(CCl)c1cccc(C(C)C)c1; -11.3
- methyl: Cc1cccc(C(=O)CCl)c1; COC(O)(CCl)c1cccc(C)c1; -11.2
- phenyl: O=C(CCl)c1cccc(-c2ccccc2)c1; COC(O)(CCl)c1cccc(-c2ccccc2)c1; -11.2
- carbamoyl: NC(=O)c1cccc(C(=O)CCl)c1; COC(O)(CCl)c1cccc(C(N)=O)c1; -11.2
- tert-butyl: CC(C)(C)c1cccc(C(=O)CCl)c1; COC(O)(CCl)c1cccc(C(C)(C)C)c1; -11.2
- amino: Nc1cccc(C(=O)CCl)c1; COC(O)(CCl)c1cccc(N)c1; -11.0
- dimethylamino: CN(C)c1cccc(C(=O)CCl)c1; COC(O)(CCl)c1cccc(N(C)C)c1; -11.0
- aminomethyl: NCc1cccc(C(=O)CCl)c1; COC(O)(CCl)c1cccc(CN)c1; -11.0
- acetamido: CC(=O)Nc1cccc(C(=O)CCl)c1; COC(O)(CCl)c1cccc(NC(C)=O)c1; -10.9
- benzyl: O=C(CCl)c1cccc(Cc2ccccc2)c1; COC(O)(CCl)c1cccc(Cc2ccccc2)c1; -10.8
- hydroxymethyl: O=C(CCl)c1cccc(CO)c1; COC(O)(CCl)c1cccc(CO)c1; -10.6
- cyclopropyl: O=C(CCl)c1cccc(C2CC2)c1; COC(O)(CCl)c1cccc(C2CC2)c1; -8.8
- methoxy: COc1cccc(C(=O)CCl)c1; COc1cccc(C(O)(CCl)OC)c1; -8.4

Bond dissociation enthalpy

substituent: molecule; product; bond dissociation enthalpy (kcal/mol)
- trimethylsilyl: CN(C)CC(=O)N(C)C[Si](C)(C)C; CN(C)C[C]=O + C[N]C[Si](C)(C)C; 86.9
- tert-butyl: CN(C)CC(=O)N(C)CC(C)(C)C; CN(C)C[C]=O + C[N]CC(C)(C)C; 88.4
- aminomethyl: CN(C)CC(=O)N(C)CCN; CN(C)C[C]=O + C[N]CCN; 88.5
- H: CN(C)CC(=O)N(C)C; CN(C)C[C]=O + C[N]C; 89.0
- methyl: CCN(C)C(=O)CN(C)C; CC[N]C + CN(C)C[C]=O; 89.2
- carbamoyl: CN(C)CC(=O)N(C)CC(N)=O; CN(C)C[C]=O + C[N]CC(N)=O; 89.4
- ethyl: CCCN(C)C(=O)CN(C)C; CCC[N]C + CN(C)C[C]=O; 89.5
- isopropyl: CC(C)CN(C)C(=O)CN(C)C; C[N]CC(C)C + CN(C)C[C]=O; 89.5
- dimethylamino: CN(C)CC(=O)N(C)CN(C)C; CN(C)C[C]=O + C[N]CN(C)C; 89.5
- amino: CN(C)CC(=O)N(C)CN; CN(C)C[C]=O + C[N]CN; 89.6
- cyclopropyl: CN(C)CC(=O)N(C)CC1CC1; CN(C)C[C]=O + C[N]CC1CC1; 89.6
- carboxymethyl: CN(C)CC(=O)N(C)CCC(=O)O; CN(C)C[C]=O + C[N]CCC(=O)O; 89.9
- vinyl: C=CCN(C)C(=O)CN(C)C; C=CC[N]C + CN(C)C[C]=O; 90.1
- trifluoromethyl: CN(C)CC(=O)N(C)CC(F)(F)F; CN(C)C[C]=O + C[N]CC(F)(F)F; 90.2
- methoxy: COCN(C)C(=O)CN(C)C; C[N]COC + CN(C)C[C]=O; 90.3
- dihydroxyboryl: CN(C)CC(=O)N(C)CB(O)O; CN(C)C[C]=O + C[N]CB(O)O; 90.4
- methylthio: CSCN(C)C(=O)CN(C)C; C[N]CSC + CN(C)C[C]=O; 90.4
- carboxy: CN(C)CC(=O)N(C)CC(=O)O; CN(C)C[C]=O + C[N]CC(=O)O; 90.5
- cyano: CN(C)CC(=O)N(C)CC#N; CN(C)C[C]=O + C[N]CC#N; 90.5
- phenyl: CN(C)CC(=O)N(C)Cc1ccccc1; CN(C)C[C]=O + C[N]Cc1ccccc1; 90.7
- formyl: CN(C)CC(=O)N(C)CC=O; CN(C)C[C]=O + C[N]CC=O; 90.8
- benzyl: CN(C)CC(=O)N(C)CCc1ccccc1; CN(C)C[C]=O + C[N]CCc1ccccc1; 90.8
- ethynyl: C#CCN(C)C(=O)CN(C)C; C#CC[N]C + CN(C)C[C]=O; 90.9
- mercapto: CN(C)CC(=O)N(C)CS; CN(C)C[C]=O + C[N]CS; 91.0
- methylsulfonyl: CN(C)CC(=O)N(C)CS(C)(=O)=O; CN(C)C[C]=O + C[N]CS(C)(=O)=O; 91.0
- acetoxy: CC(=O)OCN(C)C(=O)CN(C)C; C[N]COC(C)=O + CN(C)C[C]=O; 91.0
- hydroxymethyl: CN(C)CC(=O)N(C)CCO; CN(C)C[C]=O + C[N]CCO; 91.4
- fluoro: CN(C)CC(=O)N(C)CF; CN(C)C[C]=O + C[N]CF; 91.5
- acetyl: CC(=O)CN(C)C(=O)CN(C)C; C[N]CC(C)=O + CN(C)C[C]=O; 91.5
- chloro: CN(C)CC(=O)N(C)CCl; CN(C)C[C]=O + C[N]CCl; 91.9
- bromo: CN(C)CC(=O)N(C)CBr; CN(C)C[C]=O + C[N]CBr; 92.3
- acetamido: CC(=O)NCN(C)C(=O)CN(C)C; C[N]CNC(C)=O + CN(C)C[C]=O; 92.7
- methoxycarbonyl: COC(=O)CN(C)C(=O)CN(C)C; C[N]CC(=O)OC + CN(C)C[C]=O; 93.3
- hydroxy: CN(C)CC(=O)N(C)CO; CN(C)C[C]=O + C[N]CO; 93.9
- nitro: CN(C)CC(=O)N(C)C[N+](=O)[O-]; CN(C)C[C]=O + C[N]C[N+](=O)[O-]; 94.5

Deprotonation enthalpy

substituent: molecule; product; deprotonation enthalpy (kcal/mol)
- nitro: O=[N+]([O-])CC#CCCO; O=[N+]([O-])[CH-]C#CCCO; 335.4
- formyl: O=CCC#CCCO; O=C[CH-]C#CCCO; 342.1
- acetyl: CC(=O)CC#CCCO; CC(=O)[CH-]C#CCCO; 344.8
- carboxy: O=C(O)CC#CCCO; O=C(O)[CH-]C#CCCO; 346.8
- cyano: N#CCC#CCCO; N#C[CH-]C#CCCO; 347.3
- methylsulfonyl: CS(=O)(=O)CC#CCCO; CS(=O)(=O)[CH-]C#CCCO; 347.9
- methoxycarbonyl: COC(=O)CC#CCCO; COC(=O)[CH-]C#CCCO; 349.9
- carbamoyl: NC(=O)CC#CCCO; NC(=O)[CH-]C#CCCO; 353.4